**Computed bond lengths and angles (isolated molecules, atoms numbered as in the SMILES, hydrogens last)**

**C=Cc1cc(C(C)C)on1**

{"bond": "C1=C2", "length_angstrom": 1.335}
{"bond": "C2-C3", "length_angstrom": 1.456}
{"bond": "C3:C4", "length_angstrom": 1.425}
{"bond": "C4:C5", "length_angstrom": 1.354}
{"bond": "C5-C6", "length_angstrom": 1.491}
{"bond": "C6-C7", "length_angstrom": 1.528}
{"bond": "C6-C8", "length_angstrom": 1.528}
{"bond": "C5:O9", "length_angstrom": 1.348}
{"bond": "O9:N10", "length_angstrom": 1.392}
{"bond": "N10:C3", "length_angstrom": 1.314}

{"angle": "C1-C2-C3", "value_degrees": 123.9}
{"angle": "C2-C3-C4", "value_degrees": 129.9}
{"angle": "C2-C3-N10", "value_degrees": 118.9}
{"angle": "C4-C3-N10", "value_degrees": 111.3}
{"angle": "C3-C4-C5", "value_degrees": 104.1}
{"angle": "C4-C5-C6", "value_degrees": 133.6}
{"angle": "C4-C5-O9", "value_degrees": 109.7}
{"angle": "C6-C5-O9", "value_degrees": 116.7}
{"angle": "C5-C6-C7", "value_degrees": 110.8}
{"angle": "C5-C6-C8", "value_degrees": 110.8}
{"angle": "C7-C6-C8", "value_degrees": 110.9}
{"angle": "C5-O9-N10", "value_degrees": 109.1}
{"angle": "O9-N10-C3", "value_degrees": 105.8}

**CC(C)CSc1occc1O**

{"bond": "C1-C2", "length_angstrom": 1.521}
{"bond": "C2-C3", "length_angstrom": 1.525}
{"bond": "C2-C4", "length_angstrom": 1.524}
{"bond": "C4-S5", "length_angstrom": 1.826}
{"bond": "S5-C6", "length_angstrom": 1.720}
{"bond": "C6:O7", "length_angstrom": 1.379}
{"bond": "O7:C8", "length_angstrom": 1.351}
{"bond": "C8:C9", "length_angstrom": 1.358}
{"bond": "C9:C10", "length_angstrom": 1.423}
{"bond": "C10-O11", "length_angstrom": 1.348}
{"bond": "C10:C6", "length_angstrom": 1.365}

{"angle": "C1-C2-C3", "value_degrees": 110.8}
{"angle": "C1-C2-C4", "value_degrees": 112.2}
{"angle": "C3-C2-C4", "value_degrees": 108.9}
{"angle": "C2-C4-S5", "value_degrees": 115.4}
{"angle": "C4-S5-C6", "value_degrees": 104.0}
{"angle": "S5-C6-O7", "value_degrees": 122.2}
{"angle": "S5-C6-C10", "value_degrees": 128.8}
{"angle": "O7-C6-C10", "value_degrees": 108.9}
{"angle": "C6-O7-C8", "value_degrees": 106.6}
{"angle": "O7-C8-C9", "value_degrees": 111.9}
{"angle": "C8-C9-C10", "value_degrees": 105.0}
{"angle": "C9-C10-O11", "value_degrees": 125.0}
{"angle": "C9-C10-C6", "value_degrees": 107.6}
{"angle": "O11-C10-C6", "value_degrees": 127.4}

**NS(=O)(=O)c1cnc(OCC(=O)O[C@H]2NCCCS2)o1**

{"bond": "N1-S2", "length_angstrom": 1.626}
{"bond": "S2=O3", "length_angstrom": 1.420}
{"bond": "S2=O4", "length_angstrom": 1.421}
{"bond": "S2-C5", "length_angstrom": 1.739}
{"bond": "C5:C6", "length_angstrom": 1.349}
{"bond": "C6:N7", "length_angstrom": 1.390}
{"bond": "N7:C8", "length_angstrom": 1.292}
{"bond": "C8-O9", "length_angstrom": 1.319}
{"bond": "O9-C10", "length_angstrom": 1.419}
{"bond": "C10-C11", "length_angstrom": 1.516}
{"bond": "C11=O12", "length_angstrom": 1.204}
{"bond": "C11-O13", "length_angstrom": 1.331}
{"bond": "O13-C14", "length_angstrom": 1.486}
{"bond": "C14-N15", "length_angstrom": 1.413}
{"bond": "N15-C16", "length_angstrom": 1.459}
{"bond": "C16-C17", "length_angstrom": 1.519}
{"bond": "C17-C18", "length_angstrom": 1.520}
{"bond": "C18-S19", "length_angstrom": 1.810}
{"bond": "C8:O20", "length_angstrom": 1.338}
{"bond": "O20:C5", "length_angstrom": 1.380}
{"bond": "S19-C14", "length_angstrom": 1.789}

{"angle": "N1-S2-O3", "value_degrees": 106.0}
{"angle": "N1-S2-O4", "value_degrees": 107.3}
{"angle": "N1-S2-C5", "value_degrees": 106.7}
{"angle": "O3-S2-O4", "value_degrees": 123.4}
{"angle": "O3-S2-C5", "value_degrees": 108.2}
{"angle": "O4-S2-C5", "value_degrees": 104.3}
{"angle": "S2-C5-C6", "value_degrees": 132.6}
{"angle": "S2-C5-O20", "value_degrees": 119.0}
{"angle": "C6-C5-O20", "value_degrees": 108.3}
{"angle": "C5-C6-N7", "value_degrees": 109.1}
{"angle": "C6-N7-C8", "value_degrees": 103.1}
{"angle": "N7-C8-O9", "value_degrees": 128.7}
{"angle": "N7-C8-O20", "value_degrees": 116.6}
{"angle": "O9-C8-O20", "value_degrees": 114.6}

**Cc1coc(N)n1**

{"bond": "C1-C2", "length_angstrom": 1.484}
{"bond": "C2:C3", "length_angstrom": 1.346}
{"bond": "C3:O4", "length_angstrom": 1.386}
{"bond": "O4:C5", "length_angstrom": 1.345}
{"bond": "C5-N6", "length_angstrom": 1.369}
{"bond": "C5:N7", "length_angstrom": 1.291}
{"bond": "N7:C2", "length_angstrom": 1.400}

{"angle": "C1-C2-C3", "value_degrees": 129.8}
{"angle": "C1-C2-N7", "value_degrees": 121.2}
{"angle": "C3-C2-N7", "value_degrees": 109.0}
{"angle": "C2-C3-O4", "value_degrees": 108.1}
{"angle": "C3-O4-C5", "value_degrees": 103.5}
{"angle": "O4-C5-N6", "value_degrees": 116.4}
{"angle": "O4-C5-N7", "value_degrees": 115.7}
{"angle": "N6-C5-N7", "value_degrees": 127.8}
{"angle": "C5-N7-C2", "value_degrees": 103.7}